Effects of one substituent (computed, isolated molecules, 298.15 K, machine-learned potential, ±0.02 eV)

**Bond dissociation enthalpy**

| substituent | molecule | product | bond dissociation enthalpy (eV) |
| --- | --- | --- | --- |
| tert-butyl | CC(CCS)C(C)(C)C | [CH2]C(C)C(C)(C)C + [CH2]S | 3.555 |
| ethynyl | C#CC(C)CCS | C#CC([CH2])C + [CH2]S | 3.690 |
| acetoxy | CC(=O)OC(C)CCS | [CH2]C(C)OC(C)=O + [CH2]S | 3.707 |
| mercapto | CC(S)CCS | [CH2]C(C)S + [CH2]S | 3.599 |
| cyano | CC(C#N)CCS | [CH2]C(C)C#N + [CH2]S | 3.700 |
| chloro | CC(Cl)CCS | [CH2]C(C)Cl + [CH2]S | 3.641 |
| carboxy | CC(CCS)C(=O)O | [CH2]C(C)C(=O)O + [CH2]S | 3.654 |
| hydroxy | CC(O)CCS | [CH2]C(C)O + [CH2]S | 3.662 |
| dimethylamino | CC(CCS)N(C)C | [CH2]C(C)N(C)C + [CH2]S | 3.658 |
| benzyl | CC(CCS)Cc1ccccc1 | [CH2]C(C)Cc1ccccc1 + [CH2]S | 3.607 |
| bromo | CC(Br)CCS | [CH2]C(C)Br + [CH2]S | 3.566 |
| nitroamino | CC(CCS)N[N+](=O)[O-] | [CH2]C(C)N[N+](=O)[O-] + [CH2]S | 3.651 |
| methylthio | CSC(C)CCS | [CH2]C(C)SC + [CH2]S | 3.594 |
| phosphono | CC(CCS)P(=O)(O)O | [CH2]C(C)P(=O)(O)O + [CH2]S | 3.594 |
| methyl | CC(C)CCS | [CH2]C(C)C + [CH2]S | 3.605 |
| amino | CC(N)CCS | [CH2]C(C)N + [CH2]S | 3.656 |
| isopropyl | CC(C)C(C)CCS | [CH2]C(C)C(C)C + [CH2]S | 3.583 |
| acetyl | CC(=O)C(C)CCS | [CH2]C(C)C(C)=O + [CH2]S | 3.677 |
| acetamido | CC(=O)NC(C)CCS | [CH2]C(C)NC(C)=O + [CH2]S | 3.624 |
| formyl | CC(C=O)CCS | [CH2]C(C)C=O + [CH2]S | 3.637 |
| H | CCCCS | [CH2]CC + [CH2]S | 3.605 |
| methoxycarbonyl | COC(=O)C(C)CCS | [CH2]C(C)C(=O)OC + [CH2]S | 3.666 |
| nitro | CC(CCS)[N+](=O)[O-] | [CH2]C(C)[N+](=O)[O-] + [CH2]S | 3.713 |
| ethyl | CCC(C)CCS | [CH2]C(C)CC + [CH2]S | 3.598 |
| methylsulfonyloxy | CC(CCS)OS(C)(=O)=O | [CH2]C(C)OS(C)(=O)=O + [CH2]S | 3.762 |
| vinyl | C=CC(C)CCS | [CH2]C(C)C=C + [CH2]S | 3.655 |
| carbamoyl | CC(CCS)C(N)=O | [CH2]C(C)C(N)=O + [CH2]S | 3.711 |
| trifluoromethyl | CC(CCS)C(F)(F)F | [CH2]C(C)C(F)(F)F + [CH2]S | 3.620 |
| fluoro | CC(F)CCS | [CH2]C(C)F + [CH2]S | 3.680 |
| methylperoxy | COOC(C)CCS | [CH2]C(C)OOC + [CH2]S | 3.682 |
| phenyl | CC(CCS)c1ccccc1 | [CH2]C(C)c1ccccc1 + [CH2]S | 3.661 |
| methylsulfonyl | CC(CCS)S(C)(=O)=O | [CH2]C(C)S(C)(=O)=O + [CH2]S | 3.579 |
| hydroxymethyl | CC(CO)CCS | [CH2]C(C)CO + [CH2]S | 3.591 |
| cyclopropyl | CC(CCS)C1CC1 | [CH2]C(C)C1CC1 + [CH2]S | 3.628 |
| methoxy | COC(C)CCS | [CH2]C(C)OC + [CH2]S | 3.692 |
| aminomethyl | CC(CN)CCS | [CH2]C(C)CN + [CH2]S | 3.597 |

**Deprotonation enthalpy**

| substituent | molecule | product | deprotonation enthalpy (eV) |
| --- | --- | --- | --- |
| methoxycarbonyl | COC(=O)c1ccc2nc(C(=O)OC)[nH]c2c1 | COC(=O)c1ccc2nc(C(=O)OC)[n-]c2c1 | 14.355 |
| methylthio | COC(=O)c1nc2ccc(SC)cc2[nH]1 | COC(=O)c1nc2ccc(SC)cc2[n-]1 | 14.451 |
| fluoro | COC(=O)c1nc2ccc(F)cc2[nH]1 | COC(=O)c1nc2ccc(F)cc2[n-]1 | 14.478 |
| chloro | COC(=O)c1nc2ccc(Cl)cc2[nH]1 | COC(=O)c1nc2ccc(Cl)cc2[n-]1 | 14.395 |
| hydroxy | COC(=O)c1nc2ccc(O)cc2[nH]1 | COC(=O)c1nc2ccc(O)cc2[n-]1 | 14.623 |
| methylsulfonyl | COC(=O)c1nc2ccc(S(C)(=O)=O)cc2[nH]1 | COC(=O)c1nc2ccc(S(C)(=O)=O)cc2[n-]1 | 14.122 |
| H | COC(=O)c1nc2ccccc2[nH]1 | COC(=O)c1nc2ccccc2[n-]1 | 14.625 |
| vinyl | C=Cc1ccc2nc(C(=O)OC)[nH]c2c1 | C=Cc1ccc2nc(C(=O)OC)[n-]c2c1 | 14.514 |
| cyano | COC(=O)c1nc2ccc(C#N)cc2[nH]1 | COC(=O)c1nc2ccc(C#N)cc2[n-]1 | 14.104 |
| methyl | COC(=O)c1nc2ccc(C)cc2[nH]1 | COC(=O)c1nc2ccc(C)cc2[n-]1 | 14.665 |
| ethynyl | C#Cc1ccc2nc(C(=O)OC)[nH]c2c1 | C#Cc1ccc2nc(C(=O)OC)[n-]c2c1 | 14.420 |
| amino | COC(=O)c1nc2ccc(N)cc2[nH]1 | COC(=O)c1nc2ccc(N)cc2[n-]1 | 14.738 |
| trifluoromethyl | COC(=O)c1nc2ccc(C(F)(F)F)cc2[nH]1 | COC(=O)c1nc2ccc(C(F)(F)F)cc2[n-]1 | 14.253 |
| bromo | COC(=O)c1nc2ccc(Br)cc2[nH]1 | COC(=O)c1nc2ccc(Br)cc2[n-]1 | 14.369 |
| formyl | COC(=O)c1nc2ccc(C=O)cc2[nH]1 | COC(=O)c1nc2ccc(C=O)cc2[n-]1 | 14.210 |
| mercapto | COC(=O)c1nc2ccc(S)cc2[nH]1 | COC(=O)c1nc2ccc(S)cc2[n-]1 | 14.439 |
| acetoxy | COC(=O)c1nc2ccc(OC(C)=O)cc2[nH]1 | COC(=O)c1nc2ccc(OC(C)=O)cc2[n-]1 | 14.428 |
| methoxy | COC(=O)c1nc2ccc(OC)cc2[nH]1 | COC(=O)c1nc2ccc(OC)cc2[n-]1 | 14.651 |
| ethyl | CCc1ccc2nc(C(=O)OC)[nH]c2c1 | CCc1ccc2nc(C(=O)OC)[n-]c2c1 | 14.652 |
| hydroxymethyl | COC(=O)c1nc2ccc(CO)cc2[nH]1 | COC(=O)c1nc2ccc(CO)cc2[n-]1 | 14.472 |
| acetyl | COC(=O)c1nc2ccc(C(C)=O)cc2[nH]1 | COC(=O)c1nc2ccc(C(C)=O)cc2[n-]1 | 14.299 |
| carboxy | COC(=O)c1nc2ccc(C(=O)O)cc2[nH]1 | COC(=O)c1nc2ccc(C(=O)O)cc2[n-]1 | 14.295 |
| acetamido | COC(=O)c1nc2ccc(NC(C)=O)cc2[nH]1 | COC(=O)c1nc2ccc(NC(C)=O)cc2[n-]1 | 14.431 |
| cyclopropyl | COC(=O)c1nc2ccc(C3CC3)cc2[nH]1 | COC(=O)c1nc2ccc(C3CC3)cc2[n-]1 | 14.650 |
| carbamoyl | COC(=O)c1nc2ccc(C(N)=O)cc2[nH]1 | COC(=O)c1nc2ccc(C(N)=O)cc2[n-]1 | 14.341 |
| nitro | COC(=O)c1nc2ccc([N+](=O)[O-])cc2[nH]1 | COC(=O)c1nc2ccc([N+](=O)[O-])cc2[n-]1 | 14.053 |
| aminomethyl | COC(=O)c1nc2ccc(CN)cc2[nH]1 | COC(=O)c1nc2ccc(CN)cc2[n-]1 | 14.544 |
| dimethylamino | COC(=O)c1nc2ccc(N(C)C)cc2[nH]1 | COC(=O)c1nc2ccc(N(C)C)cc2[n-]1 | 14.687 |
| tert-butyl | COC(=O)c1nc2ccc(C(C)(C)C)cc2[nH]1 | COC(=O)c1nc2ccc(C(C)(C)C)cc2[n-]1 | 14.639 |
| isopropyl | COC(=O)c1nc2ccc(C(C)C)cc2[nH]1 | COC(=O)c1nc2ccc(C(C)C)cc2[n-]1 | 14.642 |

**Proton affinity**

| substituent | molecule | product | proton affinity (eV) |
| --- | --- | --- | --- |
| H | CC(C)(C)CNc1ccccc1 | CC(C)(C)C[NH2+]c1ccccc1 | 9.728 |
| bromo | CC(C)(C)CNc1cccc(Br)c1 | CC(C)(C)C[NH2+]c1cccc(Br)c1 | 9.546 |
| acetyl | CC(=O)c1cccc(NCC(C)(C)C)c1 | CC(=O)c1cccc([NH2+]CC(C)(C)C)c1 | 9.635 |
| hydroxy | CC(C)(C)CNc1cccc(O)c1 | CC(C)(C)C[NH2+]c1cccc(O)c1 | 9.739 |
| nitro | CC(C)(C)CNc1cccc([N+](=O)[O-])c1 | CC(C)(C)C[NH2+]c1cccc([N+](=O)[O-])c1 | 9.291 |
| mercapto | CC(C)(C)CNc1cccc(S)c1 | CC(C)(C)C[NH2+]c1cccc(S)c1 | 9.672 |
| carbamoyl | CC(C)(C)CNc1cccc(C(N)=O)c1 | CC(C)(C)C[NH2+]c1cccc(C(N)=O)c1 | 9.663 |
| phenyl | CC(C)(C)CNc1cccc(-c2ccccc2)c1 | CC(C)(C)C[NH2+]c1cccc(-c2ccccc2)c1 | 9.788 |
| carboxy | CC(C)(C)CNc1cccc(C(=O)O)c1 | CC(C)(C)C[NH2+]c1cccc(C(=O)O)c1 | 9.587 |
| chloro | CC(C)(C)CNc1cccc(Cl)c1 | CC(C)(C)C[NH2+]c1cccc(Cl)c1 | 9.542 |
| methyl | Cc1cccc(NCC(C)(C)C)c1 | Cc1cccc([NH2+]CC(C)(C)C)c1 | 9.801 |
| amino | CC(C)(C)CNc1cccc(N)c1 | CC(C)(C)C[NH2+]c1cccc(N)c1 | 9.869 |
| hydroxymethyl | CC(C)(C)CNc1cccc(CO)c1 | CC(C)(C)C[NH2+]c1cccc(CO)c1 | 9.840 |
| tert-butyl | CC(C)(C)CNc1cccc(C(C)(C)C)c1 | CC(C)(C)C[NH2+]c1cccc(C(C)(C)C)c1 | 9.838 |
| methylthio | CSc1cccc(NCC(C)(C)C)c1 | CSc1cccc([NH2+]CC(C)(C)C)c1 | 9.770 |
| acetoxy | CC(=O)Oc1cccc(NCC(C)(C)C)c1 | CC(=O)Oc1cccc([NH2+]CC(C)(C)C)c1 | 9.753 |
| dimethylamino | CN(C)c1cccc(NCC(C)(C)C)c1 | CN(C)c1cccc([NH2+]CC(C)(C)C)c1 | 9.989 |
| trifluoromethyl | CC(C)(C)CNc1cccc(C(F)(F)F)c1 | CC(C)(C)C[NH2+]c1cccc(C(F)(F)F)c1 | 9.435 |
| ethynyl | C#Cc1cccc(NCC(C)(C)C)c1 | C#Cc1cccc([NH2+]CC(C)(C)C)c1 | 9.646 |
| aminomethyl | CC(C)(C)CNc1cccc(CN)c1 | CC(C)(C)C[NH2+]c1cccc(CN)c1 | 9.894 |
| formyl | CC(C)(C)CNc1cccc(C=O)c1 | CC(C)(C)C[NH2+]c1cccc(C=O)c1 | 9.523 |
| methylsulfonyl | CC(C)(C)CNc1cccc(S(C)(=O)=O)c1 | CC(C)(C)C[NH2+]c1cccc(S(C)(=O)=O)c1 | 9.423 |
| acetamido | CC(=O)Nc1cccc(NCC(C)(C)C)c1 | CC(=O)Nc1cccc([NH2+]CC(C)(C)C)c1 | 9.875 |
| isopropyl | CC(C)c1cccc(NCC(C)(C)C)c1 | CC(C)c1cccc([NH2+]CC(C)(C)C)c1 | 9.822 |
| cyclopropyl | CC(C)(C)CNc1cccc(C2CC2)c1 | CC(C)(C)C[NH2+]c1cccc(C2CC2)c1 | 9.837 |
| ethyl | CCc1cccc(NCC(C)(C)C)c1 | CCc1cccc([NH2+]CC(C)(C)C)c1 | 9.813 |
| methoxy | COc1cccc(NCC(C)(C)C)c1 | COc1cccc([NH2+]CC(C)(C)C)c1 | 9.811 |
| fluoro | CC(C)(C)CNc1cccc(F)c1 | CC(C)(C)C[NH2+]c1cccc(F)c1 | 9.534 |
| cyano | CC(C)(C)CNc1cccc(C#N)c1 | CC(C)(C)C[NH2+]c1cccc(C#N)c1 | 9.307 |
| vinyl | C=Cc1cccc(NCC(C)(C)C)c1 | C=Cc1cccc([NH2+]CC(C)(C)C)c1 | 9.745 |
| methoxycarbonyl | COC(=O)c1cccc(NCC(C)(C)C)c1 | COC(=O)c1cccc([NH2+]CC(C)(C)C)c1 | 9.671 |